Calculated positions (Å), relaxed positions (Å), forces (eV/Å, ±0.009) and work on the way back, half of force times distance (eV), a distorted molecule. Atoms in the order of the SMILES, hydrogens last

C=C[C@H](CC=O)CC1CCC1

27
positions, relaxed positions, forces, work
C -2.138 0.726 -1.921 -2.188 0.704 -1.945 -8.022 -3.513 -1.882 0.262
C -1.092 1.231 -1.528 -1.038 1.220 -1.514 7.321 2.806 4.349 0.213
C -0.513 1.187 -0.072 -0.537 1.133 -0.104 -1.949 -1.376 -0.728 0.072
C -0.341 2.560 0.512 -0.394 2.533 0.489 -2.201 -0.160 -0.257 0.063
C -0.262 2.569 2.041 -0.247 2.564 1.984 0.255 2.434 -5.681 0.158
O -0.352 1.624 2.682 -0.347 1.601 2.707 -0.406 -4.677 3.688 0.099
C 0.794 0.467 -0.020 0.797 0.380 -0.040 0.663 -3.176 -0.779 0.147
C 0.637 -1.123 -0.411 0.656 -1.087 -0.374 0.092 3.481 2.236 0.105
C 1.812 -1.990 -0.170 1.873 -2.016 -0.161 4.359 -1.194 -2.721 0.136
C 0.878 -3.085 0.279 0.899 -3.100 0.350 1.893 -1.930 3.798 0.169
C -0.099 -2.016 0.610 -0.134 -1.982 0.609 -2.796 0.737 -1.621 0.062
H -2.913 0.212 -1.301 -2.847 0.172 -1.271 1.032 0.411 -0.107 0.024
H -2.495 0.811 -2.928 -2.499 0.799 -2.976 0.188 0.054 -0.556 0.013
H -0.418 1.708 -2.207 -0.395 1.744 -2.217 0.318 0.406 -0.543 0.014
H -1.252 0.554 0.542 -1.270 0.587 0.497 0.888 1.089 -0.656 0.025
H 0.424 3.052 -0.032 0.460 3.063 0.054 1.346 0.660 0.044 0.030
H -1.226 3.163 0.199 -1.269 3.150 0.257 0.244 -0.154 0.666 0.015
H -0.181 3.533 2.381 -0.054 3.563 2.416 0.331 2.756 1.692 0.092
H 1.164 0.488 1.024 1.207 0.469 0.969 0.127 0.028 -0.633 0.020
H 1.555 0.843 -0.737 1.507 0.858 -0.724 -0.375 0.245 0.548 0.014
H 0.281 -1.238 -1.378 0.263 -1.216 -1.385 -0.880 -0.074 -1.825 0.013
H 2.469 -1.606 0.619 2.502 -1.642 0.648 -0.353 -0.186 0.097 -0.001
H 2.614 -2.254 -1.086 2.498 -2.249 -1.021 -2.174 0.749 2.087 0.196
H 1.240 -3.683 1.218 1.213 -3.708 1.196 -0.550 0.766 -1.747 0.017
H 0.567 -3.791 -0.445 0.577 -3.756 -0.458 -0.301 -0.382 -0.902 -0.002
H -1.179 -2.222 0.401 -1.180 -2.190 0.390 0.758 0.176 0.295 0.001
H -0.006 -1.553 1.558 -0.053 -1.591 1.625 0.194 0.026 1.140 0.033

Sum of the work: 1.989 eV. Energy above the relaxed shape: 2.008 eV